Calculated enthalpies of isomers (gas phase, 298.15 K)

**C11H13NO2 (±0.2 kcal/mol)**

isomer: ΔH relative to the lowest isomer listed (kcal/mol)
COC/C=C/[C@H](C=O)c1ccncc1: 0.0
COC/C=C\[C@H](C=O)c1ccncc1: 0.6

**C6H8BrClO (±0.19 kcal/mol)**

O=C1[C@H](CCl)CC[C@@H]1Br: 0.0
O=C1[C@H](CCl)CC[C@H]1Br: 0.1

**C6H7NO2S (±0.5 kcal/mol)**

COc1ccc(C(N)=O)s1: 0.0
CC(=O)Nc1ccc(S)o1: 1.1
CC(=O)Nc1cc(S)co1: 2.4
CC(=O)Cc1cc(S)on1: 30.3
CSc1cc(C(C)=O)no1: 31.5
CSc1cc([C@H]2CO2)on1: 60.6
C=Cc1cc([S@](C)=O)no1: 62.5
C=Cc1cc([S@](C)=O)on1: 64.2

**C19H20N2O (±0.3 kcal/mol)**

C=C[C@]12CC[C@@]1(C(=O)Nc1cccc3ccccc13)CCN2: 0.0
C=C[C@]12CC[C@]1(C(=O)Nc1cccc3ccccc13)CCN2: 27.1

**C16H30N2 (±0.3 kcal/mol)**

C1CCCC(CN[C@]23CCC[C@H]2CCNC3)CC1: 0.0
C1CCCC(CN[C@]23CCC[C@@H]2CCNC3)CC1: 2.1

**C7H10ClNO2 (±0.2 kcal/mol)**

CC(=O)NC/C=C\C(=O)CCl: 0.0
CC(=O)NC/C=C/C(=O)CCl: 0.2

**C19H35NO (±0.9 kcal/mol)**

CC(C)(C)[C@H]1CNC[C@H]1O[C@@H]1CCC[C@H]2CCCCC[C@@H]21: 0.0
CCO[C@H]1CCCC[C@H]1[C@H](C)[C@H]1CCCC[C@H]2NCC[C@H]12: 4.1

**C12H17N3OS3 (±0.3 kcal/mol)**

CS[C@]12CC[C@H]1SC[C@H](NC(=O)Nc1ccsn1)C2: 0.0
CS[C@]12CC[C@H]1SC[C@@H](NC(=O)Nc1ccsn1)C2: 0.7
CS[C@]12CC[C@@H]1SC[C@@H](NC(=O)Nc1ccsn1)C2: 6.7
CS[C@]12CC[C@@H]1SC[C@H](NC(=O)Nc1ccsn1)C2: 8.8